# Deprotonation enthalpies, calculated (isolated molecules, 298.15 K, from a machine-learned potential, ±0.5 kcal/mol)

## C=C(C)C(=C)C=CNC(C)=O

ion formed,atom,deprotonation enthalpy (kcal/mol)
C=C(C)C(=C)C=C[N-]C(C)=O,N,347.5
C=C(C)C(=C)C=CNC([CH2-])=O,C,364.3

## C=C(C)C=CC(=C)N

ion formed,atom,deprotonation enthalpy (kcal/mol)
C=C(C)C=CC(=C)[NH-],N,369.4